Geometry and vibrations (calculated, gas phase, Å, at the energy minimum)

**COc1ccc(/C=N/OC(=O)CC2CC2)cc1, C13H15NO3**

Vibrational wavenumbers, cm⁻¹: 14, 24, 34, 49, 66, 88, 113, 133, 166, 199, 214, 237, 278, 293, 337, 363, 402, 412, 435, 465, 500, 538, 579, 609, 648, 726, 736, 779, 786, 817, 822, 850, 854, 867, 904, 945, 947, 964, 982, 990, 998, 1022, 1029, 1052, 1077, 1080, 1126, 1130, 1137, 1181, 1183, 1192, 1201, 1214, 1232, 1244, 1272, 1289, 1336, 1344, 1350, 1378, 1439, 1454, 1466, 1477, 1480, 1508, 1517, 1522, 1556, 1618, 1661, 1670, 1841, 3025, 3040, 3093, 3095, 3117, 3143, 3148, 3162, 3177, 3189, 3200, 3213, 3224, 3230, 3244
Zero-point energy: 162.6 kcal/mol
Entropy at 298.15 K (vibrations below 60 cm^-1 counted as 60): 548.8 J/(mol K)
Rotational constants (GHz): 2.392, 0.124, 0.121

32
COc1ccc(/C=N/OC(=O)CC2CC2)cc1 C13H15NO3
C -0.10 -1.54 1.10
H -0.38 -3.41 3.92
H -0.28 -5.70 3.97
C -1.31 -5.71 3.61
C 0.36 -0.22 0.69
C 0.68 1.98 -1.89
H 1.29 6.20 -3.88
C -0.45 -3.16 2.87
O 0.10 1.45 -2.79
H 0.75 0.45 1.45
H 2.45 3.09 -2.08
H -1.93 -5.06 4.24
H -1.42 -4.44 -0.11
H -0.67 -2.19 -0.87
N 0.30 0.14 -0.53
H 1.29 3.80 -0.99
O -1.38 -5.31 2.25
C -0.30 5.07 -2.79
C 0.88 4.17 -3.06
H -1.02 5.22 -3.58
H 0.92 3.73 -4.04
C -0.61 -2.47 0.17
H 1.58 6.04 -2.09
H -0.71 5.06 -1.79
C -0.95 -4.07 1.95
H -1.70 -6.72 3.64
O 0.82 1.45 -0.64
C 1.39 3.31 -1.95
C -1.03 -3.71 0.59
C -0.03 -1.91 2.44
C 1.08 5.66 -2.97
H 0.36 -1.20 3.16

**CS(=O)(=O)[C@H](O)/C=C/CCl, C5H9ClO3S**

Vibrational wavenumbers, cm⁻¹: 31, 52, 93, 117, 163, 176, 221, 237, 306, 317, 353, 368, 447, 453, 465, 526, 680, 690, 734, 817, 884, 906, 967, 972, 991, 1008, 1108, 1144, 1167, 1199, 1245, 1276, 1292, 1327, 1345, 1353, 1370, 1427, 1454, 1463, 1495, 1724, 3011, 3066, 3094, 3157, 3172, 3176, 3185, 3196, 3780
Zero-point energy: 90.4 kcal/mol
Entropy at 298.15 K (vibrations below 60 cm^-1 counted as 60): 448.2 J/(mol K)
Rotational constants (GHz): 1.900, 0.465, 0.436

19
CS(=O)(=O)[C@H](O)/C=C/CCl C5H9ClO3S
H 0.59 -0.51 3.13
C -2.08 -0.89 -1.85
H 1.19 2.48 0.32
H -0.32 0.69 2.17
C 0.25 -0.23 2.14
O 0.55 1.96 -0.18
C -1.13 0.08 -1.25
S 1.71 0.05 1.19
H 0.54 -1.22 -1.26
C 0.15 -0.24 -1.02
H -1.50 1.06 -0.99
C 1.12 0.70 -0.39
H 2.05 0.75 -0.97
H -0.33 -1.03 1.68
O 2.36 -1.20 0.94
Cl -3.35 -1.31 -0.64
O 2.43 1.14 1.80
H -1.60 -1.82 -2.13
H -2.61 -0.47 -2.70

**COCOC(=O)CC1CCC1, C8H14O3**

Vibrational wavenumbers, cm⁻¹: 20, 57, 59, 81, 106, 156, 171, 181, 247, 300, 333, 392, 438, 534, 590, 638, 717, 775, 804, 892, 916, 937, 949, 968, 978, 994, 997, 1064, 1125, 1129, 1158, 1183, 1194, 1207, 1222, 1229, 1256, 1259, 1263, 1271, 1283, 1299, 1317, 1362, 1417, 1442, 1463, 1484, 1484, 1491, 1500, 1519, 1520, 1526, 1785, 3019, 3037, 3040, 3048, 3051, 3068, 3070, 3086, 3097, 3113, 3125, 3137, 3146, 3158
Zero-point energy: 135.6 kcal/mol
Entropy at 298.15 K (vibrations below 60 cm^-1 counted as 60): 459.7 J/(mol K)
Rotational constants (GHz): 3.380, 0.409, 0.396

25
COCOC(=O)CC1CCC1 C8H14O3
O -1.13 0.41 -1.47
C -0.71 -0.38 -0.48
H 2.40 -2.21 2.99
H 3.42 -1.98 0.71
H 1.20 -0.74 -1.31
H -2.93 3.16 -3.35
H -1.55 2.81 -2.29
O -2.85 1.25 -2.72
H 3.05 -0.59 3.29
C 0.79 -0.37 -0.36
C 1.29 -1.19 0.80
H 0.93 -2.21 0.72
C 2.80 -1.17 1.11
H 3.24 -0.21 0.83
O -1.46 -1.01 0.22
H -3.01 0.81 -0.72
H -2.92 -0.56 -1.87
C -2.56 0.44 -1.65
C -2.61 2.62 -2.47
H 1.12 0.67 -0.28
H 1.01 0.42 2.25
C 2.45 -1.19 2.62
H 0.18 -1.06 2.77
H -3.18 2.96 -1.60
C 1.04 -0.67 2.24